## Enthalpies of homolysis, computed (isolated molecules, 298.15 K, some bonds left out, ±0.5 kcal/mol)

### NCN1CCN(F)CC1

bond	radicals formed	enthalpy of homolysis (kcal/mol)
F-N	NCN1CC[N]CC1 + [F]	72.0
C-N	[CH2]N + FN1CC[N]CC1	76.6
C-N	[NH2] + [CH2]N1CCN(F)CC1	80.9
C-H	N[CH]N1CCN(F)CC1 + [H]	92.1
C-H	NCN1[CH]CN(F)CC1 + [H]	92.4
N-H	[NH]CN1CCN(F)CC1 + [H]	100.9

### NCN1CCN(S)CC1

bond	radicals formed	enthalpy of homolysis (kcal/mol)
N-S	NCN1CC[N]CC1 + [SH]	63.4
S-H	NCN1CCN([S])CC1 + [H]	70.8
C-N	[CH2]N + SN1CC[N]CC1	77.4
C-N	[NH2] + [CH2]N1CCN(S)CC1	81.0
C-H	N[CH]N1CCN(S)CC1 + [H]	92.4
C-H	NCN1[CH]CN(S)CC1 + [H]	92.6
C-H	NCN1C[CH]N(S)CC1 + [H]	94.9
N-H	[NH]CN1CCN(S)CC1 + [H]	100.7

### NN1CCN(C=O)CC1

bond	radicals formed	enthalpy of homolysis (kcal/mol)
N-N	[NH2] + O=CN1CC[N]CC1	64.7
N-H	[NH]N1CCN(C=O)CC1 + [H]	82.4
C-H	NN1[CH]CN(C=O)CC1 + [H]	94.3
C-H	NN1CCN([C]=O)CC1 + [H]	94.4
C-H	NN1C[CH]N(C=O)CC1 + [H]	94.9
C-N	NN1CC[N]CC1 + [CH]=O	95.0

### NN1CCN(CO)CC1

bond	radicals formed	enthalpy of homolysis (kcal/mol)
N-N	[NH2] + OCN1CC[N]CC1	64.6
N-H	[NH]N1CCN(CO)CC1 + [H]	81.8
C-N	NN1CC[N]CC1 + [CH2]O	82.8
C-O	[CH2]N1CCN(N)CC1 + [OH]	90.7
C-H	NN1C[CH]N(CO)CC1 + [H]	93.3
C-H	NN1CCN([CH]O)CC1 + [H]	94.0
C-H	NN1[CH]CN(CO)CC1 + [H]	95.2
O-H	NN1CCN(C[O])CC1 + [H]	105.1